**Reaction enthalpies from bond strengths, computed (isolated molecules, 298.15 K, bond dissociation enthalpies in kcal/mol, ±0.6 kcal/mol)**

Cc1cc(Cc2ccccc2)no1 + N -> Cc1cc(N)no1 + Cc1ccccc1: ΔH 5.0 kcal/mol
  broken: C-C in Cc1cc(Cc2ccccc2)no1 96.8, N-H in N 107.2
  formed: C-N in Cc1cc(N)no1 109.5, C-H in Cc1ccccc1 89.5